Computed reaction thermochemistry (isolated molecules, 298.15 K, ±2 kJ/mol)

{"reaction": "CNc1ccsc1 + ClCl → CNc1csc(Cl)c1 + Cl", "delta_h_kj_per_mol": -107, "gibbs_energy_of_reaction_kj_per_mol": -106}
{"reaction": "CNc1ccsc1 + ClCl → ClCNc1ccsc1 + Cl", "delta_h_kj_per_mol": -116, "gibbs_energy_of_reaction_kj_per_mol": -116}
{"reaction": "CNc1ccsc1 + ClCl → CNc1cscc1Cl + Cl", "delta_h_kj_per_mol": -122, "gibbs_energy_of_reaction_kj_per_mol": -120}
{"reaction": "CNc1ccsc1 + O[N+](=O)[O-] → CNc1csc([N+](=O)[O-])c1 + O", "delta_h_kj_per_mol": -113, "gibbs_energy_of_reaction_kj_per_mol": -108}